Bonds broken and formed (computed, isolated molecules, 298.15 K, bond dissociation enthalpies in kcal/mol, machine-learned potential, ±0.5 kcal/mol)

C#CC=CCCC + F → C#CF + C=CCCC; broken C-C in C#CC=CCCC 139.0, F-H in F 136.3; formed C-F in C#CF 129.6, C-H in C=CCCC 111.1; ΔH 275.3 - 240.7 = 34.6 kcal/mol